**Conformers of CC(=O)O[C@@H](CCCl)OC(F)(F)F, calculated (gas phase, atoms numbered as in the SMILES, hydrogens last, ±0.004 eV)**

conformer	shape	energy above the lowest (eV)
1	C1-C2-O4-C5 176°; C2-O4-C5-C6 139°; O4-C5-C6-C7 -60°; C5-C6-C7-Cl8 -62°; O4-C5-O9-C10 83°	0.000
2	C1-C2-O4-C5 174°; C2-O4-C5-C6 100°; O4-C5-C6-C7 178°; C5-C6-C7-Cl8 64°; O4-C5-O9-C10 91°	0.014
3	C1-C2-O4-C5 171°; C2-O4-C5-C6 119°; O4-C5-C6-C7 -63°; C5-C6-C7-Cl8 -179°; O4-C5-O9-C10 88°	0.036
4	C1-C2-O4-C5 176°; C2-O4-C5-C6 96°; O4-C5-C6-C7 -179°; C5-C6-C7-Cl8 179°; O4-C5-O9-C10 92°	0.037
5	C1-C2-O4-C5 179°; C2-O4-C5-C6 105°; O4-C5-C6-C7 -66°; C5-C6-C7-Cl8 82°; O4-C5-O9-C10 91°	0.047